Geometry and vibrations, computed (gas phase, Å, at the energy minimum):

**N[C@@H]1C(=O)NC(=O)[C@@H]1c1ccc(F)cc1, C10H9FN2O2**

Harmonic vibrations (cm^-1): 15, 44, 71, 124, 152, 181, 248, 258, 273, 358, 390, 400, 420, 429, 496, 530, 560, 616, 643, 646, 659, 698, 731, 761, 795, 830, 836, 848, 882, 921, 936, 959, 976, 1016, 1036, 1117, 1150, 1174, 1184, 1221, 1237, 1253, 1271, 1298, 1322, 1328, 1348, 1354, 1369, 1419, 1452, 1554, 1643, 1658, 1664, 1806, 1848, 3037, 3109, 3181, 3192, 3218, 3219, 3500, 3585, 3614
Zero-point energy: 114.5 kcal/mol
Entropy at 298.15 K (vibrations below 60 cm^-1 counted as 60): 464.6 J/(mol K)
Rotational constants (GHz): 1.133, 0.380, 0.351

24
N[C@@H]1C(=O)NC(=O)[C@@H]1c1ccc(F)cc1
C 1.25 -1.00 1.62
C 1.93 -0.02 -0.47
H 1.91 -2.93 1.09
H 2.06 0.32 -2.45
H -0.24 2.59 0.50
C 1.06 0.25 0.78
C -0.90 1.75 0.32
F -4.32 1.12 -0.60
C -1.26 -0.61 0.21
H -2.61 2.99 -0.13
N 1.78 -1.98 0.79
C -3.04 0.90 -0.26
O 0.98 -1.16 2.78
C 2.07 -1.54 -0.49
H 1.41 1.11 1.34
C -2.22 1.99 -0.03
N 1.46 0.60 -1.68
H -3.27 -1.22 -0.34
H 2.94 0.35 -0.27
H -0.91 -1.63 0.30
H 0.53 0.29 -1.91
O 2.40 -2.23 -1.42
C -2.59 -0.40 -0.15
C -0.40 0.46 0.45

**N[C@@H]1C(=O)NC(=O)[C@H]1c1ccc(F)cc1, C10H9FN2O2**

Harmonic vibrations (cm^-1): 22, 48, 62, 132, 138, 176, 217, 256, 291, 337, 378, 410, 422, 422, 509, 533, 549, 620, 634, 642, 658, 659, 731, 740, 816, 829, 845, 866, 868, 920, 949, 965, 976, 1035, 1061, 1115, 1141, 1179, 1181, 1218, 1225, 1232, 1270, 1294, 1324, 1341, 1347, 1372, 1388, 1407, 1454, 1556, 1644, 1650, 1662, 1808, 1850, 2973, 3052, 3184, 3185, 3217, 3219, 3502, 3592, 3622
Zero-point energy: 114.3 kcal/mol
Entropy at 298.15 K (vibrations below 60 cm^-1 counted as 60): 468.0 J/(mol K)
Rotational constants (GHz): 1.355, 0.331, 0.295

24
N[C@@H]1C(=O)NC(=O)[C@H]1c1ccc(F)cc1
N 0.15 -0.27 2.72
C -0.74 0.41 -1.51
C 0.64 -2.04 -0.42
H -1.31 -0.68 1.21
H -1.24 -0.53 -1.69
C -0.43 2.71 -2.04
H 1.65 -0.56 0.69
O 1.00 -2.29 -1.53
C -0.28 -0.92 1.51
O -0.59 -3.04 2.67
C -1.10 1.52 -2.26
N 0.17 -2.97 0.50
H -0.18 0.69 2.75
H -0.23 -0.76 3.52
C 0.58 2.83 -1.11
H 1.73 1.77 0.35
C 0.28 0.49 -0.56
H 1.09 3.77 -0.98
C 0.94 1.70 -0.37
H -1.88 1.47 -3.00
H 0.19 -3.97 0.32
C 0.64 -0.69 0.30
C -0.27 -2.43 1.69
F -0.78 3.79 -2.76

**C1CC[C@@H]2CCO[C@@H]3CCCN[C@@]23CC1, C13H23NO**

Harmonic vibrations (cm^-1): 95, 122, 141, 182, 188, 226, 260, 285, 305, 331, 339, 383, 404, 414, 420, 460, 474, 501, 558, 579, 597, 643, 682, 762, 782, 809, 838, 868, 881, 887, 900, 913, 922, 956, 965, 979, 1016, 1028, 1049, 1057, 1062, 1077, 1113, 1123, 1125, 1146, 1160, 1172, 1182, 1201, 1208, 1227, 1244, 1252, 1263, 1268, 1284, 1296, 1317, 1329, 1334, 1348, 1371, 1371, 1377, 1378, 1385, 1390, 1391, 1400, 1405, 1412, 1414, 1420, 1479, 1484, 1488, 1490, 1498, 1502, 1506, 1508, 1512, 1515, 1523, 2913, 2958, 2974, 3019, 3020, 3026, 3032, 3035, 3038, 3042, 3051, 3056, 3056, 3074, 3074, 3079, 3088, 3090, 3091, 3095, 3104, 3106, 3485
Zero-point energy: 221.1 kcal/mol
Entropy at 298.15 K (vibrations below 60 cm^-1 counted as 60): 452.6 J/(mol K)
Rotational constants (GHz): 0.904, 0.568, 0.444

38
C1CC[C@@H]2CCO[C@@H]3CCCN[C@@]23CC1
H -2.62 -1.39 -0.70
C -1.86 -1.53 -1.48
C 1.47 2.22 -0.88
C 1.35 -0.15 -0.04
H -1.83 -0.44 2.64
C 0.27 -0.21 2.94
H 0.09 -0.56 3.96
H -0.85 1.32 1.04
C 1.76 -1.17 1.03
H -2.00 -2.54 -1.87
C -0.15 -0.13 -0.39
H 0.30 0.88 3.02
H 0.15 -1.79 -1.52
H 1.91 -1.61 3.09
H 1.18 -2.08 0.86
H 1.84 -0.46 -0.97
C -2.08 -0.50 -2.59
N -0.54 -1.47 -0.85
H -2.41 1.27 -1.37
C -1.04 0.27 0.80
H 2.41 0.01 2.70
H -2.08 0.24 0.47
H -1.45 -0.77 -3.44
H 1.40 1.64 1.18
O 0.08 2.18 -1.17
H -0.88 -1.64 1.79
H 2.04 1.96 -1.78
H -1.73 1.61 -2.95
H 1.70 3.25 -0.62
H 2.81 -1.43 0.85
C 1.64 -0.74 2.49
C -1.71 0.91 -2.12
H 0.37 0.53 -2.34
C 1.84 1.27 0.25
H 2.92 1.27 0.38
C -0.31 0.88 -1.55
H -3.11 -0.53 -2.93
C -0.91 -0.58 2.06

**C#Cc1nc(O)ncc1NCc1csc2ccncc12, C14H10N4OS**

Harmonic vibrations (cm^-1): 11, 24, 40, 78, 97, 128, 143, 152, 197, 220, 264, 328, 351, 359, 387, 412, 422, 440, 461, 504, 505, 514, 531, 542, 550, 588, 612, 653, 681, 682, 714, 732, 747, 758, 769, 784, 797, 812, 819, 830, 855, 938, 965, 978, 982, 998, 1043, 1070, 1096, 1125, 1169, 1196, 1197, 1220, 1242, 1257, 1291, 1312, 1333, 1368, 1389, 1394, 1444, 1458, 1474, 1479, 1495, 1529, 1561, 1594, 1618, 1624, 1637, 2165, 3065, 3114, 3145, 3169, 3183, 3208, 3230, 3450, 3534, 3805
Zero-point energy: 137.3 kcal/mol
Entropy at 298.15 K (vibrations below 60 cm^-1 counted as 60): 539.0 J/(mol K)
Rotational constants (GHz): 0.543, 0.230, 0.211

30
C#Cc1nc(O)ncc1NCc1csc2ccncc12
C 2.43 -1.31 2.53
H 0.27 1.77 -0.94
C 3.46 -0.54 2.04
N -3.27 -0.59 -2.01
N -0.73 1.75 -0.75
H 4.49 -0.86 2.17
C 1.13 -0.84 2.31
C 2.07 1.06 1.19
H -2.33 -2.93 -3.72
C -2.44 -1.41 -2.66
C -0.47 0.69 1.48
C 2.07 -0.07 -2.03
O -3.04 -2.43 -3.30
C -2.68 0.43 -1.39
H -2.33 -0.28 2.07
C 0.88 -0.21 -2.10
H -2.04 1.99 0.86
H -0.49 2.79 1.03
C -0.55 -0.31 -2.08
H 1.97 2.01 0.67
C -0.97 1.87 0.70
H 2.62 -2.23 3.05
H 3.13 0.03 -1.96
C -1.25 -0.26 2.04
N 3.30 0.63 1.38
S -0.37 -1.56 2.77
N -1.13 -1.33 -2.74
H -3.34 1.12 -0.88
C 0.93 0.37 1.63
C -1.30 0.64 -1.38

**CC(=O)OCS(=O)(=O)NCC#N, C5H8N2O4S**

Harmonic vibrations (cm^-1): 36, 50, 66, 94, 98, 142, 179, 239, 249, 266, 314, 334, 349, 411, 461, 491, 550, 604, 614, 636, 695, 766, 815, 864, 907, 971, 1014, 1025, 1076, 1108, 1131, 1197, 1275, 1287, 1297, 1362, 1376, 1413, 1416, 1468, 1472, 1479, 1486, 1487, 1798, 2291, 3070, 3091, 3096, 3146, 3151, 3175, 3188, 3531
Zero-point energy: 91.6 kcal/mol
Entropy at 298.15 K (vibrations below 60 cm^-1 counted as 60): 472.3 J/(mol K)
Rotational constants (GHz): 1.223, 0.673, 0.538

20
CC(=O)OCS(=O)(=O)NCC#N
C -1.50 1.39 -1.95
H 1.58 -0.79 3.35
H 1.87 -0.92 -1.15
H -0.10 -1.27 3.72
H -1.20 1.16 0.12
O 1.40 1.71 0.47
N -0.75 1.52 -0.71
O 1.32 1.46 -2.01
O 1.30 -1.07 0.77
C 1.00 -0.66 -0.55
N -1.97 -1.12 -2.58
H 0.10 -1.13 -0.93
S 0.84 1.14 -0.71
O -0.77 -0.46 1.38
H 1.04 -2.42 2.98
H -0.94 1.86 -2.75
C 0.73 -1.38 3.02
H -2.45 1.92 -1.83
C -1.79 -0.01 -2.32
C 0.30 -0.92 1.67

**C1CC[C@@H]2CCOCC[C@@]23CCC[C@@H]3OC1, C14H24O2**

Harmonic vibrations (cm^-1): 96, 112, 123, 149, 163, 189, 207, 232, 255, 278, 282, 317, 328, 359, 388, 405, 425, 448, 494, 545, 559, 604, 656, 680, 716, 765, 786, 814, 824, 842, 864, 894, 912, 927, 930, 949, 972, 985, 1001, 1011, 1034, 1051, 1060, 1072, 1082, 1101, 1126, 1137, 1148, 1155, 1163, 1172, 1195, 1222, 1226, 1243, 1251, 1261, 1272, 1275, 1289, 1307, 1310, 1313, 1323, 1328, 1337, 1342, 1360, 1372, 1379, 1391, 1396, 1404, 1410, 1415, 1417, 1424, 1435, 1480, 1487, 1492, 1494, 1498, 1500, 1505, 1510, 1511, 1521, 1524, 2983, 2987, 2988, 3001, 3013, 3017, 3030, 3034, 3039, 3040, 3051, 3055, 3061, 3070, 3073, 3075, 3075, 3088, 3091, 3095, 3100, 3102, 3120, 3130
Zero-point energy: 230.9 kcal/mol
Entropy at 298.15 K (vibrations below 60 cm^-1 counted as 60): 478.9 J/(mol K)
Rotational constants (GHz): 0.693, 0.547, 0.382

40
C1CC[C@@H]2CCOCC[C@@]23CCC[C@@H]3OC1
H -0.36 1.92 -0.71
H -3.55 0.64 -1.08
H 1.53 3.35 1.32
H 0.01 0.23 2.62
H -2.38 -1.40 -2.45
C -0.02 -0.44 1.76
H 0.82 0.14 -1.56
H 2.04 1.57 -0.12
C 0.38 0.33 0.50
H 2.59 -3.10 0.56
H 2.64 -0.89 -0.19
C -2.60 1.17 -1.14
H -2.44 0.88 -3.23
C 1.62 -2.77 0.16
H -0.83 3.44 1.06
H 1.26 -3.56 -0.50
H -2.81 2.23 -1.27
O -1.98 0.95 0.11
C -0.68 -1.35 -1.15
H 1.24 2.30 2.68
H 2.38 0.69 1.36
C 1.04 2.42 1.62
C 0.58 -0.56 -0.74
C 1.82 -1.47 -0.62
H -1.35 -1.44 -0.30
H -0.39 -2.38 -1.40
H 1.92 -1.36 2.15
H -0.92 1.27 -2.48
C 1.60 1.22 0.81
C -0.48 2.45 1.35
C 0.86 -1.64 2.10
H -1.05 2.13 2.21
H -0.88 -1.01 -3.26
C -1.46 -0.81 -2.36
O 0.67 -2.71 1.19
C -0.66 1.44 0.22
C -1.82 0.67 -2.35
H 0.58 -2.02 3.09
H 2.15 -1.75 -1.63
H -1.05 -0.80 1.68